Bond dissociation enthalpies (computed, isolated molecules, 298.15 K, ±1.9 kJ/mol)

CC(C)CC(=O)C[N+](=O)[O-]

bond: radicals formed, bond dissociation enthalpy (kJ/mol)
- C-H: [CH2]C(C)CC(=O)C[N+](=O)[O-] + [H], 427
- C-H: C[C](C)CC(=O)C[N+](=O)[O-] + [H], 405
- C-H: CC(C)CC(=O)[CH][N+](=O)[O-] + [H], 404
- C-H: CC(C)[CH]C(=O)C[N+](=O)[O-] + [H], 382
- C-C: [CH3] + C[CH]CC(=O)C[N+](=O)[O-], 371
- C-C: [CH2]C(C)C + O=[C]C[N+](=O)[O-], 363
- C-C: C[CH]C + [CH2]C(=O)C[N+](=O)[O-], 345
- C-C: CC(C)C[C]=O + [CH2][N+](=O)[O-], 337
- C-N: [CH2]C(=O)CC(C)C + O=[N+][O-], 218

CCC(=O)CB(O)O

- B-O: CCC(=O)C[B]O + [OH], 634
- O-H: CCC(=O)CB([O])O + [H], 490
- C-B: [CH2]C(=O)CC + O[B]O, 432
- C-H: [CH2]CC(=O)CB(O)O + [H], 426
- C-H: CCC(=O)[CH]B(O)O + [H], 386
- C-H: C[CH]C(=O)CB(O)O + [H], 382
- C-C: [CH2]C + O=[C]CB(O)O, 358
- C-C: CC[C]=O + [CH2]B(O)O, 355
- C-C: [CH3] + [CH2]C(=O)CB(O)O, 355

CCC(=O)CC#N

- C-C: [CH2]C(=O)CC + [C]#N, 473
- C-H: [CH2]CC(=O)CC#N + [H], 426
- C-H: C[CH]C(=O)CC#N + [H], 378
- C-H: CCC(=O)[CH]C#N + [H], 373
- C-C: [CH2]C + N#CC[C]=O, 363
- C-C: [CH3] + [CH2]C(=O)CC#N, 352
- C-C: CC[C]=O + [CH2]C#N, 314

CCC(=O)CC(=O)OC

- C-H: [CH2]CC(=O)CC(=O)OC + [H], 426
- C-O: CCC(=O)C[C]=O + C[O], 419
- C-H: [CH2]OC(=O)CC(=O)CC + [H], 418
- C-H: CCC(=O)[CH]C(=O)OC + [H], 387
- C-H: C[CH]C(=O)CC(=O)OC + [H], 381
- C-O: CCC(=O)CC([O])=O + [CH3], 371
- C-C: [CH2]C(=O)CC + CO[C]=O, 361
- C-C: [CH2]C + COC(=O)C[C]=O, 354
- C-C: [CH3] + [CH2]C(=O)CC(=O)OC, 353
- C-C: CC[C]=O + [CH2]C(=O)OC, 327

CCC(=O)CC(C)C

- C-H: [CH2]CC(=O)CC(C)C + [H], 427
- C-H: [CH2]C(C)CC(=O)CC + [H], 426
- C-H: CCC(=O)C[C](C)C + [H], 405
- C-H: CCC(=O)[CH]C(C)C + [H], 386
- C-H: C[CH]C(=O)CC(C)C + [H], 383
- C-C: C[CH]CC(=O)CC + [CH3], 370
- C-C: [CH3] + [CH2]C(=O)CC(C)C, 354
- C-C: CC[C]=O + [CH2]C(C)C, 352
- C-C: [CH2]C + CC(C)C[C]=O, 350
- C-C: [CH2]C(=O)CC + C[CH]C, 346

CCC(=O)CC=O

- C-H: [CH2]CC(=O)CC=O + [H], 426
- C-H: C[CH]C(=O)CC=O + [H], 380
- C-H: CCC(=O)[CH]C=O + [H], 375
- C-H: CCC(=O)C[C]=O + [H], 374
- C-C: [CH2]C + O=[C]CC=O, 354
- C-C: [CH3] + [CH2]C(=O)CC=O, 353
- C-C: [CH2]C(=O)CC + [CH]=O, 320
- C-C: CC[C]=O + [CH2]C=O, 315

CCC(=O)CC=[N+]=[N-]

- C-H: [CH2]CC(=O)CC=[N+]=[N-] + [H], 426
- C-H: CCC(=O)C[C]=[N+]=[N-] + [H], 400
- C-H: C[CH]C(=O)CC=[N+]=[N-] + [H], 380
- C-C: [CH3] + [CH2]C(=O)CC=[N+]=[N-], 353
- C-C: [CH2]C + [N-]=[N+]=CC[C]=O, 350
- C-C: [CH2]C(=O)CC + [CH]=[N+]=[N-], 333
- C-H: CCC(=O)[CH]C=[N+]=[N-] + [H], 310
- C-C: CC[C]=O + [CH2]C=[N+]=[N-], 270

CCC(=O)CCC(C)=O

- C-H: [CH2]CC(=O)CCC(C)=O + [H], 425
- C-H: [CH2]C(=O)CCC(=O)CC + [H], 404
- C-H: CCC(=O)[CH]CC(C)=O + [H], 396
- C-H: CCC(=O)C[CH]C(C)=O + [H], 392
- C-H: C[CH]C(=O)CCC(C)=O + [H], 383
- C-C: CCC(=O)CC[C]=O + [CH3], 360
- C-C: CC[C]=O + [CH2]CC(C)=O, 359
- C-C: [CH2]CC(=O)CC + C[C]=O, 359
- C-C: [CH2]C + CC(=O)CC[C]=O, 357
- C-C: [CH3] + [CH2]C(=O)CCC(C)=O, 355
- C-C: [CH2]C(=O)CC + [CH2]C(C)=O, 338